Computed conformers (gas phase, atoms numbered as in the SMILES, hydrogens last, machine-learned potential, ±0.4 kJ/mol)

**CN(Cc1cc2nccnc2cn1)c1cccnc1**

conformer	shape	relative energy (kJ/mol)
1	C1-N2-C3-C4 -113°; N2-C3-C4-C5 4°; C1-N2-C14-C15 -176°	0.00
2	C1-N2-C3-C4 89°; N2-C3-C4-C5 131°; C1-N2-C14-C15 10°	2.44
3	C1-N2-C3-C4 -88°; N2-C3-C4-C5 -123°; C1-N2-C14-C15 -7°	2.56
4	C1-N2-C3-C4 -90°; N2-C3-C4-C5 -131°; C1-N2-C14-C15 174°	3.04
5	C1-N2-C3-C4 -63°; N2-C3-C4-C5 -83°; C1-N2-C14-C15 3°	4.74

**CN(Cc1cccc([N+](=O)[O-])c1)c1cnncn1**

conformer	shape	relative energy (kJ/mol)
1	C1-N2-C3-C4 -69°; N2-C3-C4-C5 -71°; C7-C8-N9-O10 178°; C1-N2-C13-C14 -8°	0.00
2	C1-N2-C3-C4 69°; N2-C3-C4-C5 65°; C7-C8-N9-O10 1°; C1-N2-C13-C14 7°	0.01
3	C1-N2-C3-C4 -73°; N2-C3-C4-C5 -60°; C7-C8-N9-O10 180°; C1-N2-C13-C14 -5°	0.22
4	C1-N2-C3-C4 -74°; N2-C3-C4-C5 130°; C7-C8-N9-O10 -1°; C1-N2-C13-C14 -5°	2.49
5	C1-N2-C3-C4 -69°; N2-C3-C4-C5 118°; C7-C8-N9-O10 1°; C1-N2-C13-C14 -8°	2.56

**CN(Cc1ccccc1)[C@H]1CN[C@@H]2CCCC[C@H]21**

conformer	shape	relative energy (kJ/mol)
1	C1-N2-C3-C4 -165°; N2-C3-C4-C5 46°; C1-N2-C10-C11 -53°; N12 on C13 equatorial; C10 on C18 equatorial	0.00
2	C1-N2-C3-C4 166°; N2-C3-C4-C5 127°; C1-N2-C10-C11 -64°; N12 on C13 equatorial; C10 on C18 equatorial	2.33
3	C1-N2-C3-C4 -77°; N2-C3-C4-C5 146°; C1-N2-C10-C11 49°; N12 on C13 equatorial; C10 on C18 equatorial	3.96
4	C1-N2-C3-C4 69°; N2-C3-C4-C5 95°; C1-N2-C10-C11 -48°; N12 on C13 equatorial; C10 on C18 equatorial	4.10
5	C1-N2-C3-C4 70°; N2-C3-C4-C5 46°; C1-N2-C10-C11 175°; N12 on C13 equatorial; C10 on C18 equatorial	5.72

**CN(Cc1ccccc1)[C@H]1CN[C@@H]2CCCC[C@@H]21**

conformer	shape	relative energy (kJ/mol)
1	C1-N2-C3-C4 -71°; N2-C3-C4-C5 -54°; C1-N2-C10-C11 55°; N12 on C13 axial; C10 on C18 equatorial	0.00
2	C1-N2-C3-C4 70°; N2-C3-C4-C5 -133°; C1-N2-C10-C11 179°; N12 on C13 axial; C10 on C18 equatorial	3.42
3	C1-N2-C3-C4 -167°; N2-C3-C4-C5 49°; C1-N2-C10-C11 -61°; N12 on C13 axial; C10 on C18 equatorial	5.09
4	C1-N2-C3-C4 66°; N2-C3-C4-C5 -129°; C1-N2-C10-C11 -69°; N12 on C13 axial; C10 on C18 equatorial	5.09
5	C1-N2-C3-C4 -68°; N2-C3-C4-C5 -49°; C1-N2-C10-C11 -62°; N12 on C13 axial; C10 on C18 equatorial	8.20

**CN(Cc1cnc(C(=O)O)nc1C#N)c1csnc1B(O)OCO**

conformer	shape	relative energy (kJ/mol)
1	C1-N2-C3-C4 -73°; N2-C3-C4-C5 116°; N6-C7-C8-O9 -180°; C7-C8-O10-H31 0°; C1-N2-C15-C16 116°; hydrogen bond O10-H···N6 2.00 Å; hydrogen bond O21-H···N18 2.21 Å; hydrogen bond O24-H···O21 2.23 Å	0.00
2	C1-N2-C3-C4 167°; N2-C3-C4-C5 -72°; N6-C7-C8-O9 -1°; C7-C8-O10-H31 -179°; C1-N2-C15-C16 35°	36.47

**CN(Cc1cncnc1)C1(C(F)F)CCCCC1**

conformer	shape	relative energy (kJ/mol)
1	C1-N2-C3-C4 -70°; N2-C3-C4-C5 144°; C1-N2-C10-C11 -57°; N2-C10-C11-F12 -180°; N2 on C10 axial; C11 on C10 equatorial	0.00
2	C1-N2-C3-C4 69°; N2-C3-C4-C5 -136°; C1-N2-C10-C11 66°; N2-C10-C11-F12 66°; N2 on C10 axial; C11 on C10 equatorial	0.64
3	C1-N2-C3-C4 71°; N2-C3-C4-C5 46°; C1-N2-C10-C11 78°; N2-C10-C11-F12 -50°; N2 on C10 equatorial; C11 on C10 axial	8.33
4	C1-N2-C3-C4 -72°; N2-C3-C4-C5 -50°; C1-N2-C10-C11 -77°; N2-C10-C11-F12 63°; N2 on C10 equatorial; C11 on C10 axial	12.51